Tautomers (calculated, gas phase, 298.15 K, ±0.4 kcal/mol):

tautomer A: tautomer B, ΔH (A to B) (kcal/mol), ΔG (A to B) (kcal/mol)
C=C(O)OC1CCNC1: CC(=O)OC1CCNC1, -25.3, -26.1
CNC1=NOC(=N)C1: CNc1cc(N)on1, -5.8, -5.7
CN=c1cc(N)o[nH]1: CNc1cc(N)on1, -17.2, -16.7
CN=C1CC(=N)ON1: CNc1cc(N)on1, -17.2, -16.9
CNc1cc(=N)o[nH]1: CNc1cc(N)on1, -14.6, -14.9
N#CNC(=C(O)O)c1ccc(C#N)cc1: N#CNC(C(=O)O)c1ccc(C#N)cc1, -18.6, -19.0